**Electron affinities of radicals (calculated, gas phase, 298.15 K, from a machine-learned potential, ±0.02 eV)**

{"radical": "CN=CC[CH]C#N", "anion": "CN=CC[CH-]C#N", "electron_affinity_ev": 1.612}
{"radical": "CN=CC[CH]C(=O)O", "anion": "CN=CC[CH-]C(=O)O", "electron_affinity_ev": 1.934}
{"radical": "CN=CCCC([O])=O", "anion": "CN=CCCC(=O)[O-]", "electron_affinity_ev": 3.502}
{"radical": "CN=CC[CH]C(C)=O", "anion": "CN=CC[CH-]C(C)=O", "electron_affinity_ev": 1.946}
{"radical": "[CH2]C(=O)CCC=NC", "anion": "[CH2-]C(=O)CCC=NC", "electron_affinity_ev": 1.989}
{"radical": "CN=CCC[NH]", "anion": "CN=CCC[NH-]", "electron_affinity_ev": 0.882}
{"radical": "CN=CC[N]C(C)=O", "anion": "CN=CC[N-]C(C)=O", "electron_affinity_ev": 2.912}
{"radical": "[CH2]C(=O)NCC=NC", "anion": "[CH2-]C(=O)NCC=NC", "electron_affinity_ev": 1.607}
{"radical": "[CH2]C(=O)OCC=NC", "anion": "[CH2-]C(=O)OCC=NC", "electron_affinity_ev": 1.820}